Calculated conformers (isolated molecules, atoms numbered as in the SMILES, hydrogens last, ±0.4 kJ/mol):

O=S(=O)(Nc1ccccc1)[C@@H]1C[C@@H]2CCC[C@@H]2CN1

| conformer | shape | ΔE (kJ/mol) |
| --- | --- | --- |
| 1 | O1-S2-N4-C5 49°; S2-N4-C5-C6 126°; O1-S2-C11-C12 -50°; S2 on C11 equatorial; C14 on C13 equatorial; C16 on C17 axial | 0.00 |
| 2 | O1-S2-N4-C5 178°; S2-N4-C5-C6 128°; O1-S2-C11-C12 175°; S2 on C11 equatorial; C14 on C13 equatorial; C16 on C17 axial | 0.09 |
| 3 | O1-S2-N4-C5 -57°; S2-N4-C5-C6 -114°; O1-S2-C11-C12 -59°; S2 on C11 equatorial; C14 on C13 equatorial; C16 on C17 axial | 0.46 |
| 4 | O1-S2-N4-C5 58°; S2-N4-C5-C6 130°; O1-S2-C11-C12 174°; S2 on C11 equatorial; C14 on C13 equatorial; C16 on C17 axial | 12.46 |
| 5 | O1-S2-N4-C5 -172°; S2-N4-C5-C6 -53°; O1-S2-C11-C12 -159°; S2 on C11 equatorial; C14 on C13 equatorial; C16 on C17 axial | 13.82 |

O=S(=O)(Nc1ccccc1)[C@@H]1C[C@@H]2CCC[C@H]2CN1

| conformer | shape | ΔE (kJ/mol) |
| --- | --- | --- |
| 1 | O1-S2-N4-C5 -56°; S2-N4-C5-C6 68°; O1-S2-C11-C12 -57°; S2 on C11 equatorial; C14 on C13 equatorial; C16 on C17 equatorial | 0.00 |
| 2 | O1-S2-N4-C5 -58°; S2-N4-C5-C6 66°; O1-S2-C11-C12 -58°; S2 on C11 equatorial; C14 on C13 equatorial; C16 on C17 equatorial | 0.02 |
| 3 | O1-S2-N4-C5 -180°; S2-N4-C5-C6 -128°; O1-S2-C11-C12 -57°; S2 on C11 equatorial; C14 on C13 equatorial; C16 on C17 equatorial | 8.74 |
| 4 | O1-S2-N4-C5 177°; S2-N4-C5-C6 128°; O1-S2-C11-C12 -58°; S2 on C11 equatorial; C14 on C13 equatorial; C16 on C17 equatorial | 13.09 |
| 5 | O1-S2-N4-C5 -174°; S2-N4-C5-C6 -53°; O1-S2-C11-C12 -158°; S2 on C11 equatorial; C14 on C13 equatorial; C16 on C17 equatorial | 17.17 |

O=S(=O)(Nc1ccccc1)[C@@H]1C[C@H]2CCC[C@@H]2CN1

| conformer | shape | ΔE (kJ/mol) |
| --- | --- | --- |
| 1 | O1-S2-N4-C5 -171°; S2-N4-C5-C6 -52°; O1-S2-C11-C12 45°; S2 on C11 axial; C14 on C13 equatorial; C16 on C17 equatorial | 0.00 |
| 2 | O1-S2-N4-C5 168°; S2-N4-C5-C6 -133°; O1-S2-C11-C12 66°; S2 on C11 axial; C14 on C13 equatorial; C16 on C17 equatorial | 0.23 |
| 3 | O1-S2-N4-C5 50°; S2-N4-C5-C6 130°; O1-S2-C11-C12 70°; S2 on C11 axial; C14 on C13 equatorial; C16 on C17 equatorial | 0.71 |
| 4 | O1-S2-N4-C5 -48°; S2-N4-C5-C6 -135°; O1-S2-C11-C12 53°; S2 on C11 axial; C14 on C13 equatorial; C16 on C17 equatorial | 1.72 |

O=S(=O)(Nc1ccccc1)[C@@H]1C[C@H]2CCC[C@H]2CN1

| conformer | shape | ΔE (kJ/mol) |
| --- | --- | --- |
| 1 | O1-S2-N4-C5 -170°; S2-N4-C5-C6 -52°; O1-S2-C11-C12 40°; S2 on C11 axial; C14 on C13 equatorial; C16 on C17 axial | 0.00 |
| 2 | O1-S2-N4-C5 -63°; S2-N4-C5-C6 49°; O1-S2-C11-C12 -70°; S2 on C11 axial; C14 on C13 equatorial; C16 on C17 axial | 0.63 |
| 3 | O1-S2-N4-C5 -178°; S2-N4-C5-C6 127°; O1-S2-C11-C12 -64°; S2 on C11 axial; C14 on C13 equatorial; C16 on C17 axial | 1.37 |
| 4 | O1-S2-N4-C5 156°; S2-N4-C5-C6 100°; O1-S2-C11-C12 40°; S2 on C11 axial; C14 on C13 equatorial; C16 on C17 axial | 8.46 |
| 5 | O1-S2-N4-C5 45°; S2-N4-C5-C6 -54°; O1-S2-C11-C12 73°; S2 on C11 equatorial; C14 on C13 axial; C16 on C17 equatorial | 8.64 |

CC(C)[C@@H]1CCN[C@@H](CO)CN1C(F)(F)F

| conformer | shape | ΔE (kJ/mol) |
| --- | --- | --- |
| 1 | C1-C2-C4-C5 -56°; N7-C8-C9-O10 -56°; C8-C9-O10-H33 42°; C11-N12-C13-F14 -18°; hydrogen bond O10-H···N7 2.19 Å | 0.00 |
| 2 | C1-C2-C4-C5 -60°; N7-C8-C9-O10 -57°; C8-C9-O10-H33 40°; C11-N12-C13-F14 -158°; hydrogen bond O10-H···N7 2.23 Å | 2.08 |
| 3 | C1-C2-C4-C5 58°; N7-C8-C9-O10 -176°; C8-C9-O10-H33 -176°; C11-N12-C13-F14 76° | 7.11 |
| 4 | C1-C2-C4-C5 59°; N7-C8-C9-O10 62°; C8-C9-O10-H33 -71°; C11-N12-C13-F14 -162° | 7.91 |
| 5 | C1-C2-C4-C5 -71°; N7-C8-C9-O10 -61°; C8-C9-O10-H33 169°; C11-N12-C13-F14 -48° | 10.86 |

C#Cc1ccc(C=C)nc1

| conformer | shape | ΔE (kJ/mol) |
| --- | --- | --- |
| 1 | C5-C6-C7-C8 -180° | 0.00 |
| 2 | C5-C6-C7-C8 0° | 2.86 |